**Bond dissociation enthalpies (computed, isolated molecules, 298.15 K, some bonds left out, machine-learned potential, ±2 kJ/mol)**

CSC(N)C(=O)OCCO

bond: radicals formed, bond dissociation enthalpy (kJ/mol)
C-S: [CH3] (methyl radical) + NC([S])C(=O)OCCO, 310
C-S: C[S] + N[CH]C(=O)OCCO, 223
C-N: CS[CH]C(=O)OCCO + [NH2] (amino radical), 301
C-C: CS[CH]N + O=[C]OCCO, 344
C-O: CSC(N)[C]=O + [O]CCO, 415
C-C: [CH2]OC(=O)C(N)SC + [CH2]O, 361
C-O: [CH2]COC(=O)C(N)SC + [OH] (hydroxyl radical), 394
C-H: [CH2]SC(N)C(=O)OCCO + [H] (hydrogen atom), 391
C-H: CS[C](N)C(=O)OCCO + [H] (hydrogen atom), 338
N-H: CSC([NH])C(=O)OCCO + [H] (hydrogen atom), 426
C-H: CSC(N)C(=O)O[CH]CO + [H] (hydrogen atom), 419
C-H: CSC(N)C(=O)OC[CH]O + [H] (hydrogen atom), 382
O-H: CSC(N)C(=O)OCC[O] + [H] (hydrogen atom), 441

CSC(N)C(=O)OCCl

C-S: [CH3] (methyl radical) + NC([S])C(=O)OCCl, 320
C-S: C[S] + N[CH]C(=O)OCCl, 231
C-N: CS[CH]C(=O)OCCl + [NH2] (amino radical), 307
C-C: CS[CH]N + O=[C]OCCl, 353
C-O: CSC(N)[C]=O + [O]CCl, 407
C-Cl: [CH2]OC(=O)C(N)SC + [Cl] (chlorine atom), 346
C-H: [CH2]SC(N)C(=O)OCCl + [H] (hydrogen atom), 397
C-H: CS[C](N)C(=O)OCCl + [H] (hydrogen atom), 334
N-H: CSC([NH])C(=O)OCCl + [H] (hydrogen atom), 426
C-H: CSC(N)C(=O)O[CH]Cl + [H] (hydrogen atom), 415

CSC(N)C(=O)OCNC(C)=O

C-S: [CH3] (methyl radical) + CC(=O)NCOC(=O)C(N)[S], 314
C-S: C[S] + CC(=O)NCOC(=O)[CH]N, 213
C-N: CS[CH]C(=O)OCNC(C)=O + [NH2] (amino radical), 294
C-C: CS[CH]N + CC(=O)NCO[C]=O, 339
C-O: CSC(N)[C]=O + CC(=O)NC[O], 413
C-N: [CH2]OC(=O)C(N)SC + CC([NH])=O, 403
C-N: CSC(N)C(=O)OC[NH] + C[C]=O (acetyl radical), 399
C-C: CSC(N)C(=O)OCN[C]=O + [CH3] (methyl radical), 367
C-H: [CH2]SC(N)C(=O)OCNC(C)=O + [H] (hydrogen atom), 396
C-H: CS[C](N)C(=O)OCNC(C)=O + [H] (hydrogen atom), 316
N-H: CSC([NH])C(=O)OCNC(C)=O + [H] (hydrogen atom), 418
C-H: CSC(N)C(=O)O[CH]NC(C)=O + [H] (hydrogen atom), 406
N-H: CSC(N)C(=O)OC[N]C(C)=O + [H] (hydrogen atom), 460
C-H: [CH2]C(=O)NCOC(=O)C(N)SC + [H] (hydrogen atom), 400

CSC(N)C(=O)OCO

C-S: [CH3] (methyl radical) + NC([S])C(=O)OCO, 315
C-S: C[S] + N[CH]C(=O)OCO, 224
C-N: CS[CH]C(=O)OCO + [NH2] (amino radical), 306
C-C: CS[CH]N + O=[C]OCO, 352
C-O: CSC(N)[C]=O + [O]CO, 416
C-O: [CH2]OC(=O)C(N)SC + [OH] (hydroxyl radical), 421
C-H: [CH2]SC(N)C(=O)OCO + [H] (hydrogen atom), 395
C-H: CS[C](N)C(=O)OCO + [H] (hydrogen atom), 331
N-H: CSC([NH])C(=O)OCO + [H] (hydrogen atom), 426
C-H: CSC(N)C(=O)O[CH]O + [H] (hydrogen atom), 411
O-H: CSC(N)C(=O)OC[O] + [H] (hydrogen atom), 449

CSC(N)C(=O)OCS(C)(=O)=O

C-S: [CH3] (methyl radical) + CS(=O)(=O)COC(=O)C(N)[S], 321
C-S: C[S] + CS(=O)(=O)COC(=O)[CH]N, 229
C-N: CS[CH]C(=O)OCS(C)(=O)=O + [NH2] (amino radical), 314
C-C: CS[CH]N + CS(=O)(=O)CO[C]=O, 362
C-O: CSC(N)[C]=O + CS(=O)(=O)C[O], 426
C-S: [CH2]OC(=O)C(N)SC + C[S](=O)=O, 288
C-S: CSC(N)C(=O)OC[S](=O)=O + [CH3] (methyl radical), 309
C-H: [CH2]SC(N)C(=O)OCS(C)(=O)=O + [H] (hydrogen atom), 401
C-H: CS[C](N)C(=O)OCS(C)(=O)=O + [H] (hydrogen atom), 335
N-H: CSC([NH])C(=O)OCS(C)(=O)=O + [H] (hydrogen atom), 426
C-H: CSC(N)C(=O)O[CH]S(C)(=O)=O + [H] (hydrogen atom), 426
C-H: [CH2]S(=O)(=O)COC(=O)C(N)SC + [H] (hydrogen atom), 438

CSC(N)C(=O)OC[N+](=O)[O-]

C-S: [CH3] (methyl radical) + NC([S])C(=O)OC[N+](=O)[O-], 313
C-S: C[S] + N[CH]C(=O)OC[N+](=O)[O-], 216
C-N: CS[CH]C(=O)OC[N+](=O)[O-] + [NH2] (amino radical), 298
C-C: CS[CH]N + O=[C]OC[N+](=O)[O-], 357
C-O: CSC(N)[C]=O + [O]C[N+](=O)[O-], 410
C-H: [CH2]SC(N)C(=O)OC[N+](=O)[O-] + [H] (hydrogen atom), 399
C-H: CS[C](N)C(=O)OC[N+](=O)[O-] + [H] (hydrogen atom), 319
N-H: CSC([NH])C(=O)OC[N+](=O)[O-] + [H] (hydrogen atom), 420
C-H: CSC(N)C(=O)O[CH][N+](=O)[O-] + [H] (hydrogen atom), 417
C-N: [CH2]OC(=O)C(N)SC + O=[N+][O-], 240

CSC(N)C(=O)OCc1ccccc1

C-S: [CH3] (methyl radical) + NC([S])C(=O)OCc1ccccc1, 314
C-S: C[S] + N[CH]C(=O)OCc1ccccc1, 229
C-N: CS[CH]C(=O)OCc1ccccc1 + [NH2] (amino radical), 309
C-C: CS[CH]N + O=[C]OCc1ccccc1, 348
C-O: CSC(N)[C]=O + [O]Cc1ccccc1, 421
C-C: [CH2]OC(=O)C(N)SC + [c]1ccccc1 (phenyl radical), 427
C-H: [CH2]SC(N)C(=O)OCc1ccccc1 + [H] (hydrogen atom), 395
C-H: CS[C](N)C(=O)OCc1ccccc1 + [H] (hydrogen atom), 337
N-H: CSC([NH])C(=O)OCc1ccccc1 + [H] (hydrogen atom), 419
C-H: CSC(N)C(=O)O[CH]c1ccccc1 + [H] (hydrogen atom), 370
C-H: CSC(N)C(=O)OCc1[c]cccc1 + [H] (hydrogen atom), 472
C-H: CSC(N)C(=O)OCc1c[c]ccc1 + [H] (hydrogen atom), 472
C-H: CSC(N)C(=O)OCc1cc[c]cc1 + [H] (hydrogen atom), 472

CSCOC(=O)C(N)Br

C-S: [CH3] (methyl radical) + NC(Br)C(=O)OC[S], 310
C-S: C[S] + [CH2]OC(=O)C(N)Br, 303
C-O: [CH2]SC + NC(Br)C([O])=O, 353
C-O: CSC[O] + NC(Br)[C]=O, 413
C-C: CSCO[C]=O + N[CH]Br, 370
C-N: CSCOC(=O)[CH]Br + [NH2] (amino radical), 357
C-Br: CSCOC(=O)[CH]N + [Br] (bromine atom), 226
C-H: [CH2]SCOC(=O)C(N)Br + [H] (hydrogen atom), 398
C-H: CS[CH]OC(=O)C(N)Br + [H] (hydrogen atom), 396
C-H: CSCOC(=O)[C](N)Br + [H] (hydrogen atom), 362
N-H: CSCOC(=O)C([NH])Br + [H] (hydrogen atom), 438